Proton affinities (calculated, isolated molecules, 298.15 K, ±2 kJ/mol)

O=C(Br)CC1CC1:

ion formed: atom; proton affinity (kJ/mol)
[OH+]=C(Br)CC1CC1: O; 773

C=CC(CC#N)SC=CC#N:

C=CC(CC#N)SC=CC#[NH+]: N; 836
C=CC(CC#[NH+])SC=CC#N: N; 789
C=CC(CC#N)[SH+]C=CC#N: S; 776